Computed bond dissociation enthalpy by substituent (gas phase, 298.15 K, machine-learned potential, ±0.5 kcal/mol)

substituent: molecule; product; bond dissociation enthalpy (kcal/mol)
- methoxycarbonyl: COC(=O)NC(N)=S; COC([NH])=O + N[C]=S; 101.5
- propynyl: CC#CNC(N)=S; CC#C[NH] + N[C]=S; 75.5
- trifluoromethyl: NC(=S)NC(F)(F)F; N[C]=S + [NH]C(F)(F)F; 91.9
- cyclobutyl: NC(=S)NC1CCC1; N[C]=S + [NH]C1CCC1; 91.1
- 4-methoxyphenyl: COc1ccc(NC(N)=S)cc1; COc1ccc([NH])cc1 + N[C]=S; 76.9
- allyl: C=CCNC(N)=S; C=CC[NH] + N[C]=S; 92.3
- vinyl: C=CNC(N)=S; C=C[NH] + N[C]=S; 77.4
- chloro: NC(=S)NCl; N[C]=S + [NH]Cl; 78.9
- acetyl: CC(=O)NC(N)=S; CC([NH])=O + N[C]=S; 101.0
- propargyl: C#CCNC(N)=S; C#CC[NH] + N[C]=S; 91.5
- carbamoyl: NC(=O)NC(N)=S; [NH]C(N)=O + N[C]=S; 98.1
- formyl: NC(=S)NC=O; N[C]=S + [NH]C=O; 101.5
- H: NC(N)=S; [NH2] + N[C]=S; 93.4
- carboxymethyl: NC(=S)NCC(=O)O; N[C]=S + [NH]CC(=O)O; 92.3
- 4-(trifluoromethyl)phenyl: NC(=S)Nc1ccc(C(F)(F)F)cc1; N[C]=S + [NH]c1ccc(C(F)(F)F)cc1; 78.5
- ethynyl: C#CNC(N)=S; C#C[NH] + N[C]=S; 75.7
- 4-pyridyl: NC(=S)Nc1ccncc1; N[C]=S + [NH]c1ccncc1; 80.7
- oxiranyl: NC(=S)NC1CO1; N[C]=S + [NH]C1CO1; 88.4
- 2-oxopropyl: CC(=O)CNC(N)=S; CC(=O)C[NH] + N[C]=S; 93.3
- 4-methylphenyl: Cc1ccc(NC(N)=S)cc1; Cc1ccc([NH])cc1 + N[C]=S; 77.9

- isopropyl: CC(C)C(Br)CC(C)(C)C; CC(C)[CH]CC(C)(C)C + [Br]; 69.4
- 4-cyanophenyl: CC(C)(C)CC(Br)c1ccc(C#N)cc1; CC(C)(C)C[CH]c1ccc(C#N)cc1 + [Br]; 56.4
- dimethylamino: CN(C)C(Br)CC(C)(C)C; CN(C)[CH]CC(C)(C)C + [Br]; 69.9
- formyl: CC(C)(C)CC(Br)C=O; CC(C)(C)C[CH]C=O + [Br]; 58.4
- 2-thienyl: CC(C)(C)CC(Br)c1cccs1; CC(C)(C)C[CH]c1cccs1 + [Br]; 54.4
- 4-chlorophenyl: CC(C)(C)CC(Br)c1ccc(Cl)cc1; CC(C)(C)C[CH]c1ccc(Cl)cc1 + [Br]; 57.0
- hydroxy: CC(C)(C)CC(O)Br; CC(C)(C)C[CH]O + [Br]; 68.7
- 2-hydroxyethyl: CC(C)(C)CC(Br)CCO; CC(C)(C)C[CH]CCO + [Br]; 69.4
- H: CC(C)(C)CCBr; [CH2]CC(C)(C)C + [Br]; 70.6